# Geometry (computed, gas phase, Å, at the energy minimum)

16
C4H6N2O3S
H -0.1312 0.0789 2.5715
N -0.8815 2.3818 -1.6802
C 0.3823 0.2914 -2.1972
N -0.2809 0.6811 -0.1010
O 2.0221 -1.4013 1.5122
H -0.9003 2.9972 -0.8834
C 0.3202 -0.4590 -0.2024
S 0.6611 -1.5901 1.1216
C -0.2517 1.1826 -1.3932
O 0.1990 -2.8774 0.7126
H 0.6294 0.2439 -3.2390
H -1.4238 -1.0573 2.0654
H -0.5226 2.8486 -2.4962
C -0.3901 -0.9571 2.3798
H -0.1839 -1.5788 3.2487
O 0.7517 -0.7847 -1.4191
SMILES: CS(=O)(=O)c1nc(N)co1

21
C7H11NOS
H -0.6796 -0.9816 -3.1455
C 0.9756 1.0593 1.0897
H 2.4762 0.2083 -0.2066
H -3.1032 -0.7987 1.0805
H 2.3207 1.1025 2.7786
C -0.1546 0.2279 0.5869
C -1.7259 -1.2711 -3.1215
C 2.0610 1.1861 0.0316
O -1.2783 0.1901 1.3490
H 2.8618 1.8238 0.4029
C 1.5248 0.4690 2.3897
H -2.3647 -0.3935 -3.1698
H 1.6697 1.6138 -0.8888
S -2.0580 -2.2192 -1.6213
C -1.4890 -1.0687 -0.4437
H 0.5670 2.0493 1.3090
N -0.2151 -0.4978 -0.4803
C -2.1286 -0.6337 0.6642
H -1.9437 -1.9293 -3.9587
H 0.7481 0.3871 3.1471
H 1.9360 -0.5237 2.2070
SMILES: CSc1coc(C(C)C)n1

14
C5H5NO2S
S -0.3698 -0.9343 -1.9842
O -0.3632 -0.1443 4.1008
C 0.3967 0.7609 0.1470
H 1.4925 0.4938 -2.5326
C -0.1847 -0.3639 -0.3539
O 0.2787 0.7303 1.5060
H 0.4132 0.1720 -3.9002
H 0.8947 1.6100 -0.2778
H -0.0678 1.3551 -2.6735
N -0.6765 -1.1132 0.6996
H -1.2173 -1.7579 3.2162
C -0.6767 -0.8045 3.1412
C 0.4524 0.4147 -2.8421
C -0.3721 -0.4187 1.7535
SMILES: CSc1coc(C=O)n1